Relaxed molecules: calculated positions (Å); atoms in the order of the SMILES, hydrogens last

Positions:
O1 0.548 -2.273 -1.288
C2 0.451 -1.154 -0.873
C3 -0.379 -0.098 -1.575
C4 -1.005 0.950 -0.682
N5 -2.176 0.375 0.066
O6 -2.151 -0.822 0.316
O7 -3.043 1.156 0.416
C8 -0.009 1.458 0.349
C9 0.583 0.317 1.156
N10 1.179 -0.659 0.237
N11 2.029 -1.606 0.882
O12 1.936 -1.664 2.094
O13 2.784 -2.218 0.172
H14 -1.121 -0.626 -2.168
H15 0.297 0.417 -2.261
H16 -1.425 1.771 -1.256
H17 -0.490 2.167 1.020
H18 0.783 1.981 -0.188
H19 1.374 0.688 1.798
H20 -0.166 -0.160 1.788

SMILES: O=C1C[C@@H]([N+](=O)[O-])CCN1[N+](=O)[O-]


Positions:
C1 -2.007 2.062 -1.587
C2 -0.699 1.476 -1.080
C3 -0.899 0.587 0.142
O4 -1.704 -0.505 -0.255
C5 0.424 0.161 0.693
C6 0.870 -1.100 0.689
C7 2.202 -1.369 1.230
O8 2.996 -0.628 1.703
N9 2.611 -2.879 1.162
O10 3.755 -3.139 1.462
O11 1.745 -3.673 0.823
H12 -2.482 2.674 -0.819
H13 -2.699 1.272 -1.866
H14 -1.834 2.691 -2.458
H15 -0.002 2.272 -0.815
H16 -0.222 0.872 -1.853
H17 -1.412 1.177 0.913
H18 -1.996 -0.976 0.528
H19 1.057 0.942 1.102
H20 0.297 -1.917 0.286

SMILES: CC[C@@H](O)/C=C/C(=O)[N+](=O)[O-]


Positions:
C1 0.878 0.459 1.863
N2 1.047 0.346 0.429
C3 -0.104 0.339 -0.358
C4 -1.351 0.559 0.068
C5 -2.506 0.613 -0.874
C6 -3.262 1.916 -0.796
O7 -3.089 2.790 0.009
O8 -4.211 1.986 -1.754
C9 2.116 -0.441 -0.020
O10 1.835 -1.857 0.256
C11 2.829 -2.695 -0.032
F12 3.934 -2.454 0.690
F13 2.437 -3.932 0.220
F14 3.202 -2.629 -1.319
H15 0.316 -0.382 2.277
H16 0.351 1.384 2.092
H17 1.860 0.492 2.331
H18 0.093 0.165 -1.409
H19 -1.561 0.732 1.114
H20 -2.192 0.465 -1.908
H21 -3.236 -0.173 -0.664
H22 -4.662 2.830 -1.626
H23 2.243 -0.335 -1.095
H24 3.031 -0.180 0.507

SMILES: CN(/C=C/CC(=O)O)COC(F)(F)F